Heats of reaction, computed (isolated molecules, 298.15 K, ±0.4 to 0.9 kcal/mol)

reaction: type; ΔH (kcal/mol); ΔG (kcal/mol)
O=C=C(O)Cc1ccncc1 + nitric acid (O[N+](=O)[O-]) ⇌ O=C=C(O)Cc1ccnc([N+](=O)[O-])c1 + water (O): nitration of the aromatic ring with nitric acid; -28.2; -26.6
O=C=C(O)Cc1ccncc1 + chlorine (ClCl) ⇌ O=C=C(O)Cc1ccnc(Cl)c1 + hydrogen chloride (Cl): chlorination of the aromatic ring; -30.7; -30.0
O=C=C(O)Cc1ccncc1 + nitric acid (O[N+](=O)[O-]) ⇌ O=C=C(O)Cc1ccncc1[N+](=O)[O-] + water (O): nitration of the aromatic ring with nitric acid; -26.4; -24.2
O=C=C(O)Cc1ccncc1 + methane (C) ⇌ CCc1ccncc1 + O=C=CO: exchange of groups with methane; 6.0; 3.8
O=C=C(S)C[N+](=O)[O-] + methane (C) ⇌ CC(S)=C=O + nitromethane (C[N+](=O)[O-]): exchange of groups with methane; 3.5; 0.6
O=C=C(S)C[N+](=O)[O-] + 3 hydrogen ([H][H]) ⇌ NCC(S)=C=O + 2 water (O): reduction of the nitro group with hydrogen; -104.9; -101.6
O=C=C(S)C[N+](=O)[O-] + methane (C) ⇌ CC[N+](=O)[O-] + O=C=CS: exchange of groups with methane; 2.8; 0.6
O=C=C(S)C[N+](=O)[O-] + chlorine (ClCl) ⇌ O=C=C(S)C(Cl)[N+](=O)[O-] + hydrogen chloride (Cl): chlorination of a saturated carbon; -22.5; -21.9
O=C=C(S)Cc1ccc([N+](=O)[O-])cc1 + nitric acid (O[N+](=O)[O-]) ⇌ O=C=C(S)Cc1ccc([N+](=O)[O-])cc1[N+](=O)[O-] + water (O): nitration of the aromatic ring with nitric acid; -25.6; -23.6
O=C=C(S)Cc1ccc([N+](=O)[O-])cc1 + methane (C) ⇌ CC(S)=C=O + Cc1ccc([N+](=O)[O-])cc1: exchange of groups with methane; 2.6; -0.8
O=C=C(S)Cc1ccc([N+](=O)[O-])cc1 + chlorine (ClCl) ⇌ O=C=C(S)Cc1ccc([N+](=O)[O-])cc1Cl + hydrogen chloride (Cl): chlorination of the aromatic ring; -28.9; -28.0
O=C=C(S)Cc1ccc([N+](=O)[O-])cc1 + methane (C) ⇌ CCc1ccc([N+](=O)[O-])cc1 + O=C=CS: exchange of groups with methane; 3.9; 1.4
O=C=CCBr + methane (C) ⇌ bromomethane (CBr) + CC=C=O: exchange of groups with methane; 3.6; 2.4
O=C=CCBr + chlorine (ClCl) ⇌ O=C=CC(Cl)Br + hydrogen chloride (Cl): chlorination of a saturated carbon; -24.6; -24.0
O=C=CCBr + ammonia (N) ⇌ NCC=C=O + hydrogen bromide (Br): exchange of bromine for amino; 4.5; 5.1
O=C=CCBr + methane (C) ⇌ ketene (C=C=O) + bromoethane (CCBr): exchange of groups with methane; 0.2; -0.8